## Tautomers (computed, isolated molecules, 298.15 K, ±0.6 kcal/mol)

tautomer A: tautomer B, ΔH (A to B) (kcal/mol), ΔG (A to B) (kcal/mol)
N#CCOC(=O)Cc1ccccc1: N#CCOC(O)=Cc1ccccc1, 22.6, 23.1